# Bond dissociation enthalpy by substituent (calculated, gas phase, 298.15 K, machine-learned potential, ±3 kJ/mol)

substituent	molecule	product	bond dissociation enthalpy (kJ/mol)
dimethylamino	CC(=O)NC(N)C(=O)OCN(C)C	CC(=O)N[CH]N + CN(C)CO[C]=O	347.9
methyl	CCOC(=O)C(N)NC(C)=O	CCO[C]=O + CC(=O)N[CH]N	353.5
ethyl	CCCOC(=O)C(N)NC(C)=O	CCCO[C]=O + CC(=O)N[CH]N	360.6
bromo	CC(=O)NC(N)C(=O)OCBr	CC(=O)N[CH]N + O=[C]OCBr	363.7
nitro	CC(=O)NC(N)C(=O)OC[N+](=O)[O-]	CC(=O)N[CH]N + O=[C]OC[N+](=O)[O-]	373.0

substituent	molecule	product	bond dissociation enthalpy (kJ/mol)
dimethylamino	CN(C)c1cccc(OCCc2ccccc2)c1	CN(C)c1cccc(O[CH]Cc2ccccc2)c1 + [H]	402.5
methylthio	CSc1cccc(OCCc2ccccc2)c1	CSc1cccc(O[CH]Cc2ccccc2)c1 + [H]	402.6
vinyl	C=Cc1cccc(OCCc2ccccc2)c1	C=Cc1cccc(O[CH]Cc2ccccc2)c1 + [H]	403.9
cyclopropyl	c1ccc(CCOc2cccc(C3CC3)c2)cc1	[CH](Cc1ccccc1)Oc1cccc(C2CC2)c1 + [H]	404.2
formyl	O=Cc1cccc(OCCc2ccccc2)c1	O=Cc1cccc(O[CH]Cc2ccccc2)c1 + [H]	406.8

substituent	molecule	product	bond dissociation enthalpy (kJ/mol)
benzyl	NC(=O)c1cccc(Cc2ccccc2)n1	NC(=O)c1cc[c]c(Cc2ccccc2)n1 + [H]	475.8
acetamido	CC(=O)Nc1cccc(C(N)=O)n1	CC(=O)Nc1[c]ccc(C(N)=O)n1 + [H]	479.1
hydroxy	NC(=O)c1cccc(O)n1	NC(=O)c1cc[c]c(O)n1 + [H]	482.8
fluoro	NC(=O)c1cccc(F)n1	NC(=O)c1cc[c]c(F)n1 + [H]	484.1
carboxy	NC(=O)c1cccc(C(=O)O)n1	NC(=O)c1cc[c]c(C(=O)O)n1 + [H]	485.7